## Electron affinities of radicals, computed (isolated molecules, 298.15 K, ±0.6 kcal/mol)

radical: anion; electron affinity (kcal/mol)
CCc1cccc(OCC[NH])c1: CCc1cccc(OCC[NH-])c1; 24.0
CCc1cccc(O[CH]C(N)=O)c1: CCc1cccc(O[CH-]C(N)=O)c1; 35.0
CCc1cccc(O[CH]C=O)c1: CCc1cccc(O[CH-]C=O)c1; 43.9
CCc1cccc(OCC[O])c1: CCc1cccc(OCC[O-])c1; 53.9
CN(C)COc1cccc(C([NH])=O)c1: CN(C)COc1cccc(C([NH-])=O)c1; 70.8
CCc1cccc(OCC([NH])=O)c1: CCc1cccc(OCC([NH-])=O)c1; 75.1
CN(C)COc1cccc(C([O])=O)c1: CN(C)COc1cccc(C(=O)[O-])c1; 83.7